# Calculated vibrations of CCC/C=C\c1cccc(C(=O)O)c1, C12H14O2 (gas phase, harmonic)

Harmonic vibrations (cm^-1): 28, 40, 56, 94, 110, 140, 170, 216, 242, 265, 294, 377, 402, 425, 442, 468, 506, 560, 608, 642, 666, 708, 733, 747, 758, 789, 837, 886, 901, 925, 946, 955, 997, 1005, 1007, 1017, 1068, 1096, 1118, 1122, 1137, 1184, 1193, 1237, 1251, 1285, 1304, 1321, 1330, 1346, 1385, 1389, 1417, 1446, 1465, 1497, 1503, 1508, 1518, 1522, 1631, 1651, 1693, 1798, 3025, 3033, 3036, 3064, 3087, 3108, 3117, 3138, 3160, 3177, 3199, 3216, 3232, 3778
Zero-point energy: 614.5 kJ/mol
Entropy at 298.15 K (vibrations below 60 cm^-1 counted as 60): 485.8 J/(mol K)
Rotational constants (GHz): 0.837, 0.507, 0.328